**Electron affinities of radicals, computed (isolated molecules, 298.15 K, ±0.5 kcal/mol)**

radical                 anion                    electron affinity (kcal/mol)
CC(=O)NC1CCN([NH])CC1   CC(=O)NC1CCN([NH-])CC1   8.7
[CH2]C(=O)NC1CCN(N)CC1  [CH2-]C(=O)NC1CCN(N)CC1  37.8
CC(=O)[CH]N=CCC(C)=O    CC(=O)[CH-]N=CCC(C)=O    49.7
[CH2]C(=O)CC=NCC(C)=O   [CH2-]C(=O)CC=NCC(C)=O   54.7
[CH2]C(=O)CN=CCC(C)=O   [CH2-]C(=O)CN=CCC(C)=O   55.9
CC(=O)[CH]C=NCC(C)=O    CC(=O)[CH-]C=NCC(C)=O    59.7
CC(=O)[N]C1CCN(N)CC1    CC(=O)[N-]C1CCN(N)CC1    64.8
[O]C(=O)c1cnc(C=O)nc1   O=Cc1ncc(C(=O)[O-])cn1   101.2